Reaction energies (computed, gas phase, 298.15 K, from a machine-learned potential, ±0.8 kcal/mol)

| reaction | type | ΔH (kcal/mol) | Gibbs energy of reaction (kcal/mol) |
| --- | --- | --- | --- |
| O=C=CCc1cccs1 + ClCl (chlorine) -> O=C=CC(Cl)c1cccs1 + Cl (hydrogen chloride) | chlorination of a saturated carbon | -28.3 | -27.7 |
| O=C=CCc1cccs1 + O[N+](=O)[O-] (nitric acid) -> O=C=CCc1sccc1[N+](=O)[O-] + O (water) | nitration of the aromatic ring with nitric acid | -29.5 | -27.7 |
| O=C=CCc1cccs1 + C (methane) -> CC=C=O + Cc1cccs1 (2-methylthiophene) | exchange of groups with methane | 2.2 | -0.4 |
| O=C=CCc1cccs1 + C (methane) -> C=C=O (ketene) + CCc1cccs1 (2-ethylthiophene) | exchange of groups with methane | 0.5 | -0.9 |
| O=C=CCc1cccs1 + ClCl (chlorine) -> O=C=CCc1ccc(Cl)s1 + Cl (hydrogen chloride) | chlorination of the aromatic ring | -25.4 | -25.0 |
| O=C=CCc1cccs1 + O[N+](=O)[O-] (nitric acid) -> O=C=CCc1cc([N+](=O)[O-])cs1 + O (water) | nitration of the aromatic ring with nitric acid | -29.3 | -27.8 |
| O=C=CCc1cccs1 + ClCl (chlorine) -> O=C=CCc1sccc1Cl + Cl (hydrogen chloride) | chlorination of the aromatic ring | -28.3 | -27.7 |
| CS(=O)(=O)CCCCOS(=O)(=O)O + O (water) -> CS(=O)(=O)CCCCO + O=S(=O)(O)O | hydrolysis of the sulfonate or sulfate | 10.2 | 7.7 |
| CS(=O)(=O)CCCCOS(=O)(=O)O + ClCl (chlorine) -> O=S(=O)(CCl)CCCCOS(=O)(=O)O + Cl (hydrogen chloride) | chlorination of a saturated carbon | -20.1 | -19.4 |
| CS(=O)(=O)CCCCOS(=O)(=O)O + ClCl (chlorine) -> CS(=O)(=O)CCC(Cl)COS(=O)(=O)O + Cl (hydrogen chloride) | chlorination of a saturated carbon | -28.4 | -28.1 |
| CS(=O)(=O)CCCCOS(=O)(=O)O + C (methane) -> CCCCS(C)(=O)=O + COS(=O)(=O)O | exchange of groups with methane | 12.3 | 6.9 |
| CS(=O)(=O)CCCCOS(=O)(=O)O + C (methane) -> CCCS(C)(=O)=O + CCOS(=O)(=O)O | exchange of groups with methane | 9.0 | 3.6 |
| CN(C)c1nc(-c2ccccc2)c[nH]1 + ClCl (chlorine) -> CN(CCl)c1nc(-c2ccccc2)c[nH]1 + Cl (hydrogen chloride) | chlorination of a saturated carbon | -33.2 | -32.3 |
| CN(C)c1nc(-c2ccccc2)c[nH]1 + O[N+](=O)[O-] (nitric acid) -> CN(C)c1nc(-c2ccccc2)c([N+](=O)[O-])[nH]1 + O (water) | nitration of the aromatic ring with nitric acid | -29.8 | -28.2 |
| CN(C)c1nc(-c2ccccc2)c[nH]1 + ClCl (chlorine) -> CN(C)c1nc(-c2ccccc2)c(Cl)[nH]1 + Cl (hydrogen chloride) | chlorination of the aromatic ring | -26.1 | -25.5 |
| CN(C)c1nc(-c2ccccc2)c[nH]1 + ClCl (chlorine) -> CN(C)c1nc(-c2ccccc2Cl)c[nH]1 + Cl (hydrogen chloride) | chlorination of the aromatic ring | -28.8 | -27.9 |
| CN(C)c1nc(-c2ccccc2)c[nH]1 + O[N+](=O)[O-] (nitric acid) -> CN(C)c1nc(-c2ccc([N+](=O)[O-])cc2)c[nH]1 + O (water) | nitration of the aromatic ring with nitric acid | -32.3 | -30.9 |
| CSCC(=O)c1cccc(C(C)=O)c1 + OO (hydrogen peroxide) -> CC(=O)c1cccc(C(=O)CS(C)=O)c1 + O (water) | oxidation of the sulfur atom with hydrogen peroxide | -52.6 | -50.5 |
| CSCC(=O)c1cccc(C(C)=O)c1 + NO (hydroxylamine) -> CSCC(=NO)c1cccc(C(C)=O)c1 + O (water) | oxime formation | -9.9 | -8.0 |
| CSCC(=O)c1cccc(C(C)=O)c1 + C (methane) -> CC=O (acetaldehyde) + CSCC(=O)c1cccc(C)c1 | exchange of groups with methane | 10.1 | 7.0 |
| CSCC(=O)c1cccc(C(C)=O)c1 + ClCl (chlorine) -> CC(=O)c1cccc(C(=O)CSCCl)c1 + Cl (hydrogen chloride) | chlorination of a saturated carbon | -26.8 | -25.6 |
| CSCC(=O)c1cccc(C(C)=O)c1 + C#N (hydrogen cyanide) -> CSCC(O)(C#N)c1cccc(C(C)=O)c1 | addition of hydrogen cyanide to the carbonyl group | -9.4 | 2.2 |
| CSCC(=O)c1cccc(C(C)=O)c1 + ClCl (chlorine) -> CSCC(=O)c1ccc(Cl)c(C(C)=O)c1 + Cl (hydrogen chloride) | chlorination of the aromatic ring | -25.1 | -24.4 |
| CSCC(=O)c1cccc(C(C)=O)c1 + [H][H] (hydrogen) -> CSCC(O)c1cccc(C(C)=O)c1 | hydrogenation of the C=O bond | -14.5 | -5.6 |
| CSCC(=O)c1cccc(C(C)=O)c1 + NO (hydroxylamine) -> CSCC(=O)c1cccc(C(C)=NO)c1 + O (water) | oxime formation | -10.2 | -8.9 |
| NC(=O)c1ccc2cccc(C(N)=O)c2c1 + ClCl (chlorine) -> NC(=O)c1ccc2c(Cl)ccc(C(N)=O)c2c1 + Cl (hydrogen chloride) | chlorination of the aromatic ring | -28.6 | -28.1 |
| NC(=O)c1ccc2cccc(C(N)=O)c2c1 + O (water) -> N (ammonia) + NC(=O)c1cccc2ccc(C(=O)O)cc12 | hydrolysis of the C(=O)-N bond | 1.4 | 1.5 |
| NC(=O)c1ccc2cccc(C(N)=O)c2c1 + ClCl (chlorine) -> NC(=O)c1ccc2cccc(C(N)=O)c2c1Cl + Cl (hydrogen chloride) | chlorination of the aromatic ring | -19.3 | -18.7 |
| NC(=O)c1ccc2cccc(C(N)=O)c2c1 + O (water) -> N (ammonia) + NC(=O)c1ccc2cccc(C(=O)O)c2c1 | hydrolysis of the C(=O)-N bond | 1.1 | 1.2 |
| NC(=O)c1ccc2cccc(C(N)=O)c2c1 + C (methane) -> Cc1ccc2cccc(C(N)=O)c2c1 + NC=O (formamide) | exchange of groups with methane | 9.1 | 6.1 |
| NC(=O)c1ccc2cccc(C(N)=O)c2c1 + O[N+](=O)[O-] (nitric acid) -> NC(=O)c1cc([N+](=O)[O-])c2cccc(C(N)=O)c2c1 + O (water) | nitration of the aromatic ring with nitric acid | -25.6 | -24.2 |
| NC(=O)c1ccc2cccc(C(N)=O)c2c1 + C (methane) -> Cc1cccc2ccc(C(N)=O)cc12 + NC=O (formamide) | exchange of groups with methane | 7.5 | 5.0 |
| NC(=O)c1ccc2cccc(C(N)=O)c2c1 + O[N+](=O)[O-] (nitric acid) -> NC(=O)c1ccc2c([N+](=O)[O-])ccc(C(N)=O)c2c1 + O (water) | nitration of the aromatic ring with nitric acid | -25.0 | -23.7 |
| O=CC=CC=Cc1cccs1 + BrBr (bromine) -> O=CC=CC(Br)C(Br)c1cccs1 | addition of bromine to the C=C bond | -16.6 | -4.7 |
| O=CC=CC=Cc1cccs1 + CN (methylamine) -> CN=CC=CC=Cc1cccs1 + O (water) | imine formation with methylamine | -5.5 | -4.1 |
| O=CC=CC=Cc1cccs1 + C (methane) -> C=CC=CC=O + Cc1cccs1 (2-methylthiophene) | exchange of groups with methane | 9.4 | 6.9 |
| O=CC=CC=Cc1cccs1 + ClCl (chlorine) -> O=CC=CC=Cc1cc(Cl)cs1 + Cl (hydrogen chloride) | chlorination of the aromatic ring | -25.5 | -25.0 |
| O=CC=CC=Cc1cccs1 + O[N+](=O)[O-] (nitric acid) -> O=CC=CC=Cc1ccc([N+](=O)[O-])s1 + O (water) | nitration of the aromatic ring with nitric acid | -25.6 | -24.1 |
| O=CC=CC=Cc1cccs1 + O[N+](=O)[O-] (nitric acid) -> O=CC=CC=Cc1cc([N+](=O)[O-])cs1 + O (water) | nitration of the aromatic ring with nitric acid | -27.9 | -26.4 |
| O=CC=CC=Cc1cccs1 + [H][H] (hydrogen) -> O=CCCC=Cc1cccs1 | hydrogenation of the C=C bond | -20.3 | -12.0 |
| O=CC=CC=Cc1cccs1 + BrBr (bromine) -> O=CC(Br)C(Br)C=Cc1cccs1 | addition of bromine to the C=C bond | -17.6 | -6.0 |
| CP(C)c1cnsc1 + ClCl (chlorine) -> CP(C)c1csnc1Cl + Cl (hydrogen chloride) | chlorination of the aromatic ring | -29.5 | -28.6 |
| CP(C)c1cnsc1 + ClCl (chlorine) -> CP(CCl)c1cnsc1 + Cl (hydrogen chloride) | chlorination of a saturated carbon | -26.7 | -25.9 |
| CP(C)c1cnsc1 + ClCl (chlorine) -> CP(C)c1cnsc1Cl + Cl (hydrogen chloride) | chlorination of the aromatic ring | -25.3 | -24.5 |
| CP(C)c1cnsc1 + O[N+](=O)[O-] (nitric acid) -> CP(C)c1csnc1[N+](=O)[O-] + O (water) | nitration of the aromatic ring with nitric acid | -25.8 | -23.7 |
| CP(C)c1cnsc1 + O[N+](=O)[O-] (nitric acid) -> CP(C)c1cnsc1[N+](=O)[O-] + O (water) | nitration of the aromatic ring with nitric acid | -23.6 | -21.6 |
| C(#Cn1ncnn1)c1ccccc1 + ClCl (chlorine) -> Clc1cccc(C#Cn2ncnn2)c1 + Cl (hydrogen chloride) | chlorination of the aromatic ring | -28.5 | -27.9 |
| C(#Cn1ncnn1)c1ccccc1 + ClCl (chlorine) -> Clc1nnn(C#Cc2ccccc2)n1 + Cl (hydrogen chloride) | chlorination of the aromatic ring | -24.6 | -23.8 |
| C(#Cn1ncnn1)c1ccccc1 + O[N+](=O)[O-] (nitric acid) -> O=[N+]([O-])c1cccc(C#Cn2ncnn2)c1 + O (water) | nitration of the aromatic ring with nitric acid | -28.7 | -27.1 |
| C(#Cn1ncnn1)c1ccccc1 + C (methane) -> C#Cn1ncnn1 + Cc1ccccc1 (toluene) | exchange of groups with methane | 9.2 | 6.9 |
| C(#Cn1ncnn1)c1ccccc1 + O[N+](=O)[O-] (nitric acid) -> O=[N+]([O-])c1ccc(C#Cn2ncnn2)cc1 + O (water) | nitration of the aromatic ring with nitric acid | -29.1 | -27.5 |
| C(#Cn1ncnn1)c1ccccc1 + [H][H] (hydrogen) -> C(=Cn1ncnn1)c1ccccc1 | hydrogenation of the C#C bond to C=C | -54.3 | -44.9 |
| NCC1CCC(S)C1 + ClCl (chlorine) -> NCC1CC(S)CC1Cl + Cl (hydrogen chloride) | chlorination of a saturated carbon | -31.3 | -31.5 |
| NCC1CCC(S)C1 + ClCl (chlorine) -> NCC1(Cl)CCC(S)C1 + Cl (hydrogen chloride) | chlorination of a saturated carbon | -34.0 | -33.9 |
| NCC1CCC(S)C1 + C (methane) -> CC1CCC(S)C1 + CN (methylamine) | exchange of groups with methane | 4.9 | 1.9 |
| CSc1nccc(C(=O)O)n1 + O[N+](=O)[O-] (nitric acid) -> CSc1nc(C(=O)O)cc([N+](=O)[O-])n1 + O (water) | nitration of the aromatic ring with nitric acid | -24.9 | -23.6 |
| CSc1nccc(C(=O)O)n1 + ClCl (chlorine) -> CSc1nc(Cl)cc(C(=O)O)n1 + Cl (hydrogen chloride) | chlorination of the aromatic ring | -30.1 | -29.6 |
| CSc1nccc(C(=O)O)n1 + CN (methylamine) -> CNC(=O)c1ccnc(SC)n1 + O (water) | condensation of the acid with methylamine | -10.7 | -10.4 |
| CSc1nccc(C(=O)O)n1 + OO (hydrogen peroxide) -> CS(=O)c1nccc(C(=O)O)n1 + O (water) | oxidation of the sulfur atom with hydrogen peroxide | -43.3 | -41.9 |
| CSc1nccc(C(=O)O)n1 + CO (methanol) -> COC(=O)c1ccnc(SC)n1 + O (water) | esterification with methanol | -2.5 | -1.5 |
| CSc1nccc(C(=O)O)n1 -> CSc1ncccn1 + O=C=O (carbon dioxide) | loss of carbon dioxide | -4.5 | -15.3 |
| CSc1nccc(C(=O)O)n1 + ClCl (chlorine) -> O=C(O)c1ccnc(SCCl)n1 + Cl (hydrogen chloride) | chlorination of a saturated carbon | -25.1 | -24.2 |
| COC(=O)COC(=O)C(O)OC(C)=O + O (water) -> CC(=O)OC(O)C(=O)O + COC(=O)CO | hydrolysis of the C(=O)-O bond | 0.1 | -1.3 |
| COC(=O)COC(=O)C(O)OC(C)=O + O (water) -> CC(=O)OC(O)C(=O)OCC(=O)O + CO (methanol) | hydrolysis of the C(=O)-O bond | 5.3 | 3.9 |
| COC(=O)COC(=O)C(O)OC(C)=O + ClCl (chlorine) -> CC(=O)OC(O)C(=O)OCC(=O)OCCl + Cl (hydrogen chloride) | chlorination of a saturated carbon | -28.6 | -27.2 |
| COC(=O)COC(=O)C(O)OC(C)=O + C (methane) -> CCOC(=O)C(O)OC(C)=O + COC=O (methyl formate) | exchange of groups with methane | 4.5 | 2.1 |
| COC(=O)COC(=O)C(O)OC(C)=O + ClCl (chlorine) -> COC(=O)C(Cl)OC(=O)C(O)OC(C)=O + Cl (hydrogen chloride) | chlorination of a saturated carbon | -24.1 | -23.4 |
| COC(=O)COC(=O)C(O)OC(C)=O -> COC(=O)COC(=O)C(=O)OC(C)=O + [H][H] (hydrogen) | loss of hydrogen from the alcohol | 20.6 | 11.5 |